# Binding of pairs of molecules (calculated, isolated molecules, best geometry found, against the relaxed molecules far apart, ±0.004 eV)

pair,binding energy (eV)
CS[P@@H]C[SiH3] with Cc1ccccc1,0.246